# Computed bonds broken and formed (isolated molecules, 298.15 K, bond dissociation enthalpies in kcal/mol, ±0.6 kcal/mol)

NCc1cccc(CCBr)c1 + BrBr -> Br + NCc1cc(Br)cc(CCBr)c1
Broken: H-C in NCc1cccc(CCBr)c1 112.5, Br-Br in BrBr 46.0
Formed: H-Br in Br 87.2, C-Br in NCc1cc(Br)cc(CCBr)c1 82.2
ΔH = 158.5 - 169.4 = -10.9 kcal/mol

NCc1cccc(CCCl)c1 + C -> CCc1cccc(CN)c1 + CCl
Broken: C-C in NCc1cccc(CCCl)c1 76.7, C-H in C 104.7
Formed: C-C in CCc1cccc(CN)c1 77.4, C-H in CCl 99.1
ΔH = 181.4 - 176.5 = 4.9 kcal/mol

Nc1cccc(CCC=O)c1 + Br -> Nc1cccc(CCBr)c1 + C=O
Broken: C-C in Nc1cccc(CCC=O)c1 84.3, Br-H in Br 87.2
Formed: C-Br in Nc1cccc(CCBr)c1 72.0, C-H in C=O 88.1
ΔH = 171.5 - 160.1 = 11.4 kcal/mol

Nc1cccc(CCCc2ccccc2)c1 + BrBr -> BrCc1ccccc1 + Nc1cccc(CCBr)c1
Broken: C-C in Nc1cccc(CCCc2ccccc2)c1 78.8, Br-Br in BrBr 46.0
Formed: C-Br in BrCc1ccccc1 58.5, C-Br in Nc1cccc(CCBr)c1 72.0
ΔH = 124.8 - 130.5 = -5.7 kcal/mol